## Bond dissociation enthalpies (computed, isolated molecules, 298.15 K, ±0.6 kcal/mol)

### C=CNc1nc(OCCB(O)O)c(B(O)O)nc1SC

{"bond": "C-O", "radicals_formed": "C=CNc1nc([O])c(B(O)O)nc1SC + [CH2]CB(O)O", "bond_dissociation_enthalpy_kcal_per_mol": 61.7}
{"bond": "C-S", "radicals_formed": "C=CNc1nc(OCCB(O)O)c(B(O)O)nc1[S] + [CH3] (methyl radical)", "bond_dissociation_enthalpy_kcal_per_mol": 63.6}
{"bond": "C-C", "radicals_formed": "[CH2]Oc1nc(NC=C)c(SC)nc1B(O)O + [CH2]B(O)O", "bond_dissociation_enthalpy_kcal_per_mol": 83.8}
{"bond": "C-S", "radicals_formed": "C=CNc1[c]nc(B(O)O)c(OCCB(O)O)n1 + C[S]", "bond_dissociation_enthalpy_kcal_per_mol": 84.0}
{"bond": "N-H", "radicals_formed": "C=C[N]c1nc(OCCB(O)O)c(B(O)O)nc1SC + [H] (hydrogen atom)", "bond_dissociation_enthalpy_kcal_per_mol": 84.8}
{"bond": "C-N", "radicals_formed": "[CH]=C (vinyl radical) + CSc1nc(B(O)O)c(OCCB(O)O)nc1[NH]", "bond_dissociation_enthalpy_kcal_per_mol": 90.8}
{"bond": "C-N", "radicals_formed": "C=C[NH] + CSc1[c]nc(OCCB(O)O)c(B(O)O)n1", "bond_dissociation_enthalpy_kcal_per_mol": 91.9}
{"bond": "C-H", "radicals_formed": "[CH2]Sc1nc(B(O)O)c(OCCB(O)O)nc1NC=C + [H] (hydrogen atom)", "bond_dissociation_enthalpy_kcal_per_mol": 94.9}
{"bond": "C-H", "radicals_formed": "C=CNc1nc(OC[CH]B(O)O)c(B(O)O)nc1SC + [H] (hydrogen atom)", "bond_dissociation_enthalpy_kcal_per_mol": 96.5}
{"bond": "C-H", "radicals_formed": "C=CNc1nc(O[CH]CB(O)O)c(B(O)O)nc1SC + [H] (hydrogen atom)", "bond_dissociation_enthalpy_kcal_per_mol": 99.2}
{"bond": "C-O", "radicals_formed": "C=CNc1n[c]c(B(O)O)nc1SC + [O]CCB(O)O", "bond_dissociation_enthalpy_kcal_per_mol": 102.4}
{"bond": "C-B", "radicals_formed": "[CH2]COc1nc(NC=C)c(SC)nc1B(O)O + O[B]O", "bond_dissociation_enthalpy_kcal_per_mol": 103.2}
{"bond": "C-H", "radicals_formed": "C=[C]Nc1nc(OCCB(O)O)c(B(O)O)nc1SC + [H] (hydrogen atom)", "bond_dissociation_enthalpy_kcal_per_mol": 109.6}
{"bond": "O-H", "radicals_formed": "C=CNc1nc(OCCB([O])O)c(B(O)O)nc1SC + [H] (hydrogen atom)", "bond_dissociation_enthalpy_kcal_per_mol": 112.6}
{"bond": "C-H", "radicals_formed": "[CH]=CNc1nc(OCCB(O)O)c(B(O)O)nc1SC + [H] (hydrogen atom)", "bond_dissociation_enthalpy_kcal_per_mol": 114.3}
{"bond": "O-H", "radicals_formed": "C=CNc1nc(OCCB(O)O)c(B([O])O)nc1SC + [H] (hydrogen atom)", "bond_dissociation_enthalpy_kcal_per_mol": 116.0}
{"bond": "C-B", "radicals_formed": "C=CNc1nc(OCCB(O)O)[c]nc1SC + O[B]O", "bond_dissociation_enthalpy_kcal_per_mol": 118.9}
{"bond": "B-O", "radicals_formed": "C=CNc1nc(OCC[B]O)c(B(O)O)nc1SC + [OH] (hydroxyl radical)", "bond_dissociation_enthalpy_kcal_per_mol": 147.1}
{"bond": "B-O", "radicals_formed": "C=CNc1nc(OCCB(O)O)c([B]O)nc1SC + [OH] (hydroxyl radical)", "bond_dissociation_enthalpy_kcal_per_mol": 149.6}

### CC(C)CC(=O)NCC(F)(F)F

{"bond": "C-C", "radicals_formed": "C[CH]C (isopropyl radical) + [CH2]C(=O)NCC(F)(F)F", "bond_dissociation_enthalpy_kcal_per_mol": 85.5}
{"bond": "C-C", "radicals_formed": "[CH3] (methyl radical) + C[CH]CC(=O)NCC(F)(F)F", "bond_dissociation_enthalpy_kcal_per_mol": 89.4}
{"bond": "C-C", "radicals_formed": "[CH2]C(C)C + O=[C]NCC(F)(F)F", "bond_dissociation_enthalpy_kcal_per_mol": 90.1}
{"bond": "C-C", "radicals_formed": "[CH2]NC(=O)CC(C)C + F[C](F)F", "bond_dissociation_enthalpy_kcal_per_mol": 93.1}
{"bond": "C-H", "radicals_formed": "CC(C)CC(=O)N[CH]C(F)(F)F + [H] (hydrogen atom)", "bond_dissociation_enthalpy_kcal_per_mol": 94.8}
{"bond": "C-H", "radicals_formed": "CC(C)[CH]C(=O)NCC(F)(F)F + [H] (hydrogen atom)", "bond_dissociation_enthalpy_kcal_per_mol": 95.0}
{"bond": "C-H", "radicals_formed": "C[C](C)CC(=O)NCC(F)(F)F + [H] (hydrogen atom)", "bond_dissociation_enthalpy_kcal_per_mol": 96.8}
{"bond": "C-N", "radicals_formed": "CC(C)CC([NH])=O + [CH2]C(F)(F)F", "bond_dissociation_enthalpy_kcal_per_mol": 97.5}
{"bond": "C-N", "radicals_formed": "CC(C)C[C]=O + [NH]CC(F)(F)F", "bond_dissociation_enthalpy_kcal_per_mol": 97.7}
{"bond": "C-H", "radicals_formed": "[CH2]C(C)CC(=O)NCC(F)(F)F + [H] (hydrogen atom)", "bond_dissociation_enthalpy_kcal_per_mol": 102.4}
{"bond": "N-H", "radicals_formed": "CC(C)CC(=O)[N]CC(F)(F)F + [H] (hydrogen atom)", "bond_dissociation_enthalpy_kcal_per_mol": 109.3}
{"bond": "C-F", "radicals_formed": "CC(C)CC(=O)NC[C](F)F + [F] (fluorine atom)", "bond_dissociation_enthalpy_kcal_per_mol": 128.1}